Conformers (calculated, gas phase, atoms numbered as in the SMILES, hydrogens last, from a machine-learned potential, ±0.004 eV)

**CC(=O)Oc1cncc(C(C)(C)C)c1**

| conformer | shape | relative energy (eV) |
| --- | --- | --- |
| 1 | C1-C2-O4-C5 179°; C2-O4-C5-C6 -125°; C8-C9-C10-C11 -179° | 0.000 |
| 2 | C1-C2-O4-C5 -179°; C2-O4-C5-C6 68°; C8-C9-C10-C11 -59° | 0.022 |
| 3 | C1-C2-O4-C5 0°; C2-O4-C5-C6 -90°; C8-C9-C10-C11 1° | 0.188 |

**CC(=O)Oc1cncc(C(N)=O)c1**

| conformer | shape | relative energy (eV) |
| --- | --- | --- |
| 1 | C1-C2-O4-C5 179°; C2-O4-C5-C6 -133°; C8-C9-C10-N11 156°; C9-C10-N11-H19 -22° | 0.000 |
| 2 | C1-C2-O4-C5 -179°; C2-O4-C5-C6 -61°; C8-C9-C10-N11 17°; C9-C10-N11-H19 173° | 0.002 |
| 3 | C1-C2-O4-C5 179°; C2-O4-C5-C6 63°; C8-C9-C10-N11 -158°; C9-C10-N11-H19 23° | 0.051 |
| 4 | C1-C2-O4-C5 -180°; C2-O4-C5-C6 -60°; C8-C9-C10-N11 -158°; C9-C10-N11-H19 172° | 0.055 |

**CC(=O)Oc1cncc(C)c1**

| conformer | shape | relative energy (eV) |
| --- | --- | --- |
| 1 | C1-C2-O4-C5 -179°; C2-O4-C5-C6 -126° | 0.000 |
| 2 | C1-C2-O4-C5 -179°; C2-O4-C5-C6 68° | 0.017 |
| 3 | C1-C2-O4-C5 -1°; C2-O4-C5-C6 -89° | 0.192 |

**CC(=O)Oc1cncc(CN)c1**

| conformer | shape | relative energy (eV) |
| --- | --- | --- |
| 1 | C1-C2-O4-C5 179°; C2-O4-C5-C6 128°; C8-C9-C10-N11 -99°; C9-C10-N11-H20 -58° | 0.000 |
| 2 | C1-C2-O4-C5 -180°; C2-O4-C5-C6 -83°; C8-C9-C10-N11 -133°; C9-C10-N11-H20 -175° | 0.002 |
| 3 | C1-C2-O4-C5 -178°; C2-O4-C5-C6 129°; C8-C9-C10-N11 43°; C9-C10-N11-H20 -176° | 0.019 |
| 4 | C1-C2-O4-C5 -179°; C2-O4-C5-C6 -62°; C8-C9-C10-N11 -94°; C9-C10-N11-H20 57° | 0.031 |
| 5 | C1-C2-O4-C5 -180°; C2-O4-C5-C6 75°; C8-C9-C10-N11 -38°; C9-C10-N11-H20 -67° | 0.038 |

**CC(=O)Oc1cncc(Cc2ccccc2)c1**

| conformer | shape | relative energy (eV) |
| --- | --- | --- |
| 1 | C1-C2-O4-C5 -179°; C2-O4-C5-C6 -128°; C8-C9-C10-C11 -130°; C9-C10-C11-C12 -109° | 0.000 |
| 2 | C1-C2-O4-C5 179°; C2-O4-C5-C6 -129°; C8-C9-C10-C11 -139°; C9-C10-C11-C12 -106° | 0.000 |
| 3 | C1-C2-O4-C5 -179°; C2-O4-C5-C6 -127°; C8-C9-C10-C11 -118°; C9-C10-C11-C12 -112° | 0.004 |
| 4 | C1-C2-O4-C5 -179°; C2-O4-C5-C6 127°; C8-C9-C10-C11 -69°; C9-C10-C11-C12 -59° | 0.015 |
| 5 | C1-C2-O4-C5 -178°; C2-O4-C5-C6 127°; C8-C9-C10-C11 -61°; C9-C10-C11-C12 -59° | 0.019 |

**CC(=O)Oc1cncc(F)c1**

| conformer | shape | relative energy (eV) |
| --- | --- | --- |
| 1 | C1-C2-O4-C5 179°; C2-O4-C5-C6 61° | 0.000 |
| 2 | C1-C2-O4-C5 -4°; C2-O4-C5-C6 -87° | 0.189 |